Computed positions (Å) and forces (eV/Å, ±0.009), a distorted molecule. Atoms in the order of the SMILES, hydrogens last

## FC(F)(F)Oc1ccc(C2CC2)[nH]1

Energy above the relaxed shape: 3.541 eV

21
positions, forces
F 2.343 2.482 -3.365 -0.034 -0.010 0.080
C 2.128 1.711 -2.316 0.162 -0.113 -0.108
F 1.910 0.466 -2.743 -0.023 0.008 0.037
F 3.226 1.688 -1.571 -0.075 0.018 -0.018
O 1.060 2.216 -1.654 -0.741 -0.459 -0.031
C 0.656 1.497 -0.550 6.269 5.157 2.007
C 1.066 1.554 0.750 1.592 0.805 2.297
C 0.243 0.628 1.457 1.398 0.491 2.814
C -0.628 0.054 0.563 -0.564 -2.320 7.321
C -1.686 -0.955 0.741 -0.038 0.129 -0.483
C -1.425 -2.388 0.335 -0.008 -0.024 -0.005
C -1.503 -2.016 1.787 0.048 0.052 -0.058
N -0.233 0.680 -0.412 -10.259 -5.139 -18.180
H 1.847 2.181 1.139 0.050 -0.019 0.222
H 0.280 0.416 2.511 0.143 0.100 0.133
H -2.699 -0.604 0.596 -0.003 0.020 -0.007
H -2.243 -2.946 -0.093 0.008 0.006 -0.008
H -0.448 -2.611 -0.067 0.001 -0.004 0.001
H -2.374 -2.324 2.344 0.006 0.038 -0.016
H -0.581 -2.000 2.345 0.025 0.001 0.012
H -0.806 0.347 -1.536 2.042 1.265 3.991